# Computed enthalpies of homolysis of c1cc(-c2ccon2)ccn1 (gas phase, 298.15 K, machine-learned potential, ±0.5 kcal/mol)

| bond | radicals formed | enthalpy of homolysis (kcal/mol) |
| --- | --- | --- |
| C-C | [c]1ccncc1 + [c]1ccon1 | 122.3 |
| C-H | [c]1conc1-c1ccncc1 + hydrogen atom ([H]) | 121.2 |
| C-H | [c]1cc(-c2ccncc2)no1 + hydrogen atom ([H]) | 119.0 |
| C-H | [c]1cnccc1-c1ccon1 + hydrogen atom ([H]) | 114.8 |
| C-H | [c]1cc(-c2ccon2)ccn1 + hydrogen atom ([H]) | 107.5 |